Reaction enthalpies from bond strengths, computed (isolated molecules, 298.15 K, bond dissociation enthalpies in kcal/mol, ±0.5 kcal/mol)

CN1CCC(N)C1 + chloromethane, CCl -> ethane, CC + NC1CCN(Cl)C1
Broken: C-N in CN1CCC(N)C1 77.5, C-Cl in chloromethane, CCl 83.6
Formed: C-C in ethane, CC 90.0, N-Cl in NC1CCN(Cl)C1 55.6
ΔH = 161.1 - 145.6 = 15.5 kcal/mol